Bonds broken and formed, calculated (gas phase, 298.15 K, bond dissociation enthalpies in kJ/mol, ±1.7 kJ/mol)

CC(C)(C)CF + OO -> CC(C)(C)O + OCF: ΔH -247.7 kJ/mol
  broken: C-C in CC(C)(C)CF 376.4, O-O in OO 209.5
  formed: C-O in CC(C)(C)O 402.1, C-O in OCF 431.5

CF + O -> OCF + [H][H]: ΔH 52.2 kJ/mol
  broken: C-H in CF 422.7, O-H in O 496.4
  formed: C-O in OCF 431.5, H-H in [H][H] 435.4